**Enthalpies of isomers of C9H12O2 (computed, gas phase, 298.15 K, machine-learned potential, ±0.9 kJ/mol)**

{"isomer": "C#CC(=C)CO/C=C\\COC", "delta_h_relative_to_the_lowest_isomer_listed_kj_per_mol": 4}
{"isomer": "C#CC(=C)CO/C=C/COC", "delta_h_relative_to_the_lowest_isomer_listed_kj_per_mol": 0}